Calculated vibrations of CC/C=C/C=N\OC(C)=O, C7H11NO2 (gas phase, harmonic):

Vibrational wavenumbers, cm⁻¹: 38, 56, 74, 127, 162, 189, 194, 215, 282, 290, 333, 493, 523, 544, 573, 586, 688, 744, 859, 859, 915, 933, 976, 1014, 1025, 1040, 1068, 1108, 1108, 1178, 1249, 1296, 1296, 1332, 1354, 1388, 1408, 1425, 1472, 1477, 1483, 1509, 1515, 1655, 1702, 1833, 3024, 3046, 3052, 3075, 3120, 3128, 3134, 3153, 3168, 3184, 3226
Zero-point energy: 454.0 kJ/mol
Entropy at 298.15 K (vibrations below 60 cm^-1 counted as 60): 440.3 J/(mol K)
Rotational constants (GHz): 3.061, 0.521, 0.449